Computed tautomeric equilibria (isolated molecules, 298.15 K, ±0.5 kcal/mol):

tautomer A	tautomer B	ΔH (A to B) (kcal/mol)	ΔG (A to B) (kcal/mol)	B at equilibrium (%)
CN(C)COC(O)C=S	CN(C)COC(=O)CS	-27.6	-28.1	>99
CN(C)COC(O)=CS	CN(C)COC(=O)CS	-22.7	-23.3	>99
CN(C)COC(O)=CS(C)(=O)=O	CN(C)COC(=O)CS(C)(=O)=O	-16.1	-16.2	>99
CN(C)COC(=O)C=[N+]([O-])O	CN(C)COC(=O)C[N+](=O)[O-]	-5.8	-7.0	>99
CN(C)COC(O)=C[N+](=O)[O-]	CN(C)COC(=O)C[N+](=O)[O-]	-10.0	-11.3	>99
CN(C)COC(O)=C=[N+]([O-])O	CN(C)COC(=O)C[N+](=O)[O-]	-61.1	-61.7	>99
COC(O)=CC(=O)OCC(=O)O	COC(=O)CC(=O)OCC(=O)O	-9.6	-10.1	>99
COC(=O)C=C(O)OCC(=O)O	COC(=O)CC(=O)OCC(=O)O	-10.2	-10.7	>99
COC(O)=CC(=O)OC=C(O)O	COC(=O)CC(=O)OCC(=O)O	-34.7	-35.8	>99
COC(=O)C=C(O)OC=C(O)O	COC(=O)CC(=O)OCC(=O)O	-34.8	-34.7	>99
COC(O)=CC(=O)OCC(C)(C)C	COC(=O)CC(=O)OCC(C)(C)C	-9.0	-9.7	>99
COC(=O)C=C(O)OCC(C)(C)C	COC(=O)CC(=O)OCC(C)(C)C	-8.8	-9.5	>99
COC(=O)C=C(O)OCC(C)C	COC(=O)CC(=O)OCC(C)C	-9.3	-10.2	>99
COC(O)=CC(=O)OCC(C)C	COC(=O)CC(=O)OCC(C)C	-9.4	-10.3	>99
COC(=O)C=C(O)OC=C(N)O	COC(=O)CC(=O)OCC(N)=O	-36.5	-36.8	>99
COC(O)=CC(=O)OCC(N)=O	COC(=O)CC(=O)OCC(N)=O	-12.0	-12.2	>99
COC(=O)C=C(O)OCC(N)=O	COC(=O)CC(=O)OCC(N)=O	-11.9	-12.0	>99
COC(O)=CC(=O)OC=C(N)O	COC(=O)CC(=O)OCC(N)=O	-36.4	-36.6	>99
COC(=O)C=C(O)OCC1CC1	COC(=O)CC(=O)OCC1CC1	-8.7	-9.5	>99
COC(O)=CC(=O)OCC1CC1	COC(=O)CC(=O)OCC1CC1	-8.8	-9.8	>99
COC(O)=CC(=O)OCCl	COC(=O)CC(=O)OCCl	-8.0	-9.2	>99
COC(=O)C=C(O)OCCl	COC(=O)CC(=O)OCCl	-8.3	-9.6	>99
COC(=O)C=C(O)OCF	COC(=O)CC(=O)OCF	-8.4	-9.6	>99
COC(O)=CC(=O)OCF	COC(=O)CC(=O)OCF	-8.3	-9.5	>99
COC(O)=CC(=O)OCO	COC(=O)CC(=O)OCO	-12.0	-12.5	>99
COC(=O)C=C(O)OCO	COC(=O)CC(=O)OCO	-9.0	-10.2	>99
C=C(O)OCOC(=O)C=C(O)OC	COC(=O)CC(=O)OCOC(C)=O	-35.9	-37.3	>99
COC(=O)C=C(O)OCOC(C)=O	COC(=O)CC(=O)OCOC(C)=O	-10.1	-11.0	>99
C=C(O)OCOC(O)=CC(=O)OC	COC(=O)CC(=O)OCOC(C)=O	-35.6	-36.8	>99
COC(O)=CC(=O)OCOC(C)=O	COC(=O)CC(=O)OCOC(C)=O	-9.0	-9.6	>99